Electron affinities of radicals (calculated, gas phase, 298.15 K, from a machine-learned potential, ±0.5 kcal/mol)

radical                    anion                       electron affinity (kcal/mol)
CCc1nc([NH])co1            CCc1nc([NH-])co1            28.5
[CH2]C(=O)Oc1coc(CC)n1     [CH2-]C(=O)Oc1coc(CC)n1     49.8
CCc1nc([S])co1             CCc1nc([S-])co1             50.6
[CH2]S(=O)(=O)c1coc(CC)n1  [CH2-]S(=O)(=O)c1coc(CC)n1  55.4